A molecule relaxed and distorted: computed positions (Å); atoms in the order of the SMILES, hydrogens last

**OCC(=S)B(O)O**

Relaxed:
O1: at (-0.749, -1.517, -1.184)
C2: at (-1.008, -1.182, 0.164)
C3: at (0.084, -0.332, 0.765)
S4: at (0.656, -0.600, 2.263)
B5: at (0.653, 0.904, -0.060)
O6: at (1.673, 1.655, 0.403)
O7: at (0.055, 1.204, -1.247)
H8: at (-0.703, -0.699, -1.686)
H9: at (-1.102, -2.113, 0.715)
H10: at (-1.951, -0.630, 0.266)
H11: at (1.954, 1.334, 1.269)
H12: at (0.438, 1.977, -1.668)

80.0 kcal/mol higher:
O1: at (-0.679, -1.621, -1.102)
C2: at (-1.023, -1.086, 0.310)
C3: at (0.133, -0.297, 0.846)
S4: at (0.566, -0.580, 2.230)
B5: at (0.565, 0.906, -0.021)
O6: at (1.525, 1.714, 0.607)
O7: at (0.084, 1.096, -1.369)
H8: at (-0.618, -0.584, -1.649)
H9: at (-1.121, -2.247, 0.688)
H10: at (-1.944, -0.801, 0.280)
H11: at (1.790, 1.254, 1.276)
H12: at (0.390, 1.866, -1.699)